Acidities of CS(=O)(=O)C1CCCC(N)C1 (calculated, isolated molecules, 298.15 K, machine-learned potential, ±2 kJ/mol):

| ion formed | atom | deprotonation enthalpy (kJ/mol) |
| --- | --- | --- |
| [CH2-]S(=O)(=O)C1CCCC(N)C1 | C | 1525.6 |
| CS(=O)(=O)[C-]1CCCC(N)C1 | C | 1540.5 |
| CS(=O)(=O)C1CCCC([NH-])C1 | N | 1595.1 |